Enthalpies of isomers (calculated, isolated molecules, 298.15 K)

**C9H13BrO (±0.9 kJ/mol)**

isomer: enthalpy above the lowest of these (kJ/mol)
- C=CO[C@@H](/C=C\Br)C1CCC1: 0
- C=CO[C@@H](/C=C/Br)C1CCC1: 4

**C9H13NO2 (±2 kJ/mol)**

- CC(=O)Oc1ccc(C(C)C)[nH]1: 0
- COCc1ccc(CC(C)=O)[nH]1: 76

**C12H12F3NO (±1.1 kJ/mol)**

- C=C[C@@H](OC/C=C/C(F)(F)F)c1ccncc1: 0
- C=C[C@@H](OC/C=C\C(F)(F)F)c1ccncc1: 11

**C11H13NO3 (±3 kJ/mol)**

- CC(=O)Nc1cccc(CCC(=O)O)c1: 0
- CC(C)[C@@H]1C(=O)NC(=O)[C@H]1c1ccco1: 71
- CCc1cc(C(C)=O)nc(C(=O)OC)c1: 92
- O=C(/C=C(\O)c1ccncc1)CCCO: 150
- C/N=C(/COc1ccccc1)OC(C)=O: 175
- CC/C=N\OC(=O)COc1ccccc1: 307
- CCCC(=O)Cc1ccc([N+](=O)[O-])cc1: 366
- CC/C=C(\O)Cc1ccc([N+](=O)[O-])cc1: 410

**C8H13NO2S (±2 kJ/mol)**

- CS(=O)(=O)C[C@@H](C#N)C1CCC1: 0
- CS(=O)(=O)[C@@H](C#N)CC1CCC1: 14
- C#CCC/C(=N\C[S@@](C)=O)OC: 172

**C9H10ClNO2S (±1 kJ/mol)**

- CS(=O)(=O)/C=N/Cc1ccc(Cl)cc1: 0
- CS(=O)(=O)/C=N\Cc1ccc(Cl)cc1: 14

**C7H12O2 (±1.7 kJ/mol)**

- C=C(C)COC[C@@H]1CO1: 0
- C#CCCOCCCO: 3
- CC#CCOCOCC: 10
- C=CCCOC[C@@H]1CO1: 13
- C#CCCOCOCC: 17
- CC#CCOCCOC: 50

**C8H7BN2O2 (±2 kJ/mol)**

- OB(O)c1cccc2nnccc12: 0
- OB(O)/C=C\C#Cc1ccnnc1: 233